Bond dissociation enthalpies of NCc1cc(F)c(C(N)=O)o1, computed (isolated molecules, 298.15 K, from a machine-learned potential, ±2 kJ/mol)

bond	radicals formed	bond dissociation enthalpy (kJ/mol)
C-N	[NH2] + [CH2]c1cc(F)c(C(N)=O)o1	291
C-H	N[CH]c1cc(F)c(C(N)=O)o1 + [H]	332
C-N	NCc1cc(F)c([C]=O)o1 + [NH2]	415
N-H	[NH]Cc1cc(F)c(C(N)=O)o1 + [H]	421
C-C	[CH2]N + NC(=O)c1o[c]cc1F	441
C-C	NCc1cc(F)[c]o1 + N[C]=O	464
N-H	[NH]C(=O)c1oc(CN)cc1F + [H]	472
C-H	NCc1[c]c(F)c(C(N)=O)o1 + [H]	508
C-F	NCc1c[c]c(C(N)=O)o1 + [F]	533